Reaction energies, calculated (gas phase, 298.15 K, ±0.03 eV)

reaction	ΔH (eV)
O=Cc1cc(CO)no1 ⇌ O=Cc1cc(C=O)on1 + hydrogen ([H][H])	0.758
O=Cc1cc(CO)no1 + methane (C) ⇌ formaldehyde (C=O) + Cc1cc(CO)no1	0.216
O=Cc1cc(CO)no1 + water (O) ⇌ OCc1cc(C(O)O)on1	-0.289
O=Cc1cc(CO)no1 + methane (C) ⇌ methanol (CO) + Cc1cc(C=O)on1	0.089
O=Cc1cc(Cl)no1 + chlorine (ClCl) ⇌ O=Cc1onc(Cl)c1Cl + hydrogen chloride (Cl)	-0.984
O=Cc1cc(Cl)no1 + methanol (CO) ⇌ COC(O)c1cc(Cl)no1	-0.487
O=Cc1cc(Cl)no1 + hydrogen peroxide (OO) ⇌ O=C(O)c1cc(Cl)no1 + water (O)	-3.724
O=Cc1cc(Cl)no1 + methylamine (CN) ⇌ CN=Cc1cc(Cl)no1 + water (O)	-0.364
O=Cc1cc(F)no1 + hydroxylamine (NO) ⇌ ON=Cc1cc(F)no1 + water (O)	-0.688
O=Cc1cc(F)no1 + methylamine (CN) ⇌ CN=Cc1cc(F)no1 + water (O)	-0.367
O=Cc1cc(F)no1 + hydrogen peroxide (OO) ⇌ O=C(O)c1cc(F)no1 + water (O)	-3.722
O=Cc1cc(F)no1 + hydrogen cyanide (C#N) ⇌ N#CC(O)c1cc(F)no1	-0.421
O=Cc1cc(O)no1 + hydrogen ([H][H]) ⇌ OCc1cc(O)no1	-0.767
O=Cc1cc(O)no1 + chlorine (ClCl) ⇌ O=Cc1onc(O)c1Cl + hydrogen chloride (Cl)	-0.970
O=Cc1cc(O)no1 + nitric acid (O[N+](=O)[O-]) ⇌ O=Cc1onc(O)c1[N+](=O)[O-] + water (O)	-0.890
O=Cc1cc(O)no1 + water (O) ⇌ Oc1cc(C(O)O)on1	-0.250
O=[N+]([O-])c1cc(F)no1 + chlorine (ClCl) ⇌ O=[N+]([O-])c1onc(F)c1Cl + hydrogen chloride (Cl)	-0.884
O=[N+]([O-])c1cc(F)no1 + 3 hydrogen ([H][H]) ⇌ Nc1cc(F)no1 + 2 water (O)	-5.372
O=[N+]([O-])c1cc(F)no1 + nitric acid (O[N+](=O)[O-]) ⇌ O=[N+]([O-])c1onc(F)c1[N+](=O)[O-] + water (O)	-0.473
O=[N+]([O-])c1cc(F)on1 + nitric acid (O[N+](=O)[O-]) ⇌ O=[N+]([O-])c1noc(F)c1[N+](=O)[O-] + water (O)	-0.562
O=[N+]([O-])c1cc(F)on1 + 3 hydrogen ([H][H]) ⇌ Nc1cc(F)on1 + 2 water (O)	-5.290
O=[N+]([O-])c1cc(F)on1 + chlorine (ClCl) ⇌ O=[N+]([O-])c1noc(F)c1Cl + hydrogen chloride (Cl)	-0.820
O=[N+]([O-])c1cc(O)on1 + nitric acid (O[N+](=O)[O-]) ⇌ O=[N+]([O-])c1noc(O)c1[N+](=O)[O-] + water (O)	-0.939
O=[N+]([O-])c1cc(O)on1 + 3 hydrogen ([H][H]) ⇌ Nc1cc(O)on1 + 2 water (O)	-5.230
O=[N+]([O-])c1cc(O)on1 + chlorine (ClCl) ⇌ O=[N+]([O-])c1noc(O)c1Cl + hydrogen chloride (Cl)	-0.882
O=[N+]([O-])c1cc(S)no1 + nitric acid (O[N+](=O)[O-]) ⇌ O=[N+]([O-])c1onc(S)c1[N+](=O)[O-] + water (O)	-0.654
O=[N+]([O-])c1cc(S)no1 + 3 hydrogen ([H][H]) ⇌ Nc1cc(S)no1 + 2 water (O)	-5.312
O=[N+]([O-])c1cc(S)no1 + chlorine (ClCl) ⇌ O=[N+]([O-])c1onc(S)c1Cl + hydrogen chloride (Cl)	-0.958
OCc1cc(Br)on1 + chlorine (ClCl) ⇌ OCc1noc(Br)c1Cl + hydrogen chloride (Cl)	-1.044
OCc1cc(Br)on1 + nitric acid (O[N+](=O)[O-]) ⇌ O=[N+]([O-])c1c(CO)noc1Br + water (O)	-1.015
OCc1cc(Br)on1 ⇌ O=Cc1cc(Br)on1 + hydrogen ([H][H])	0.787
OCc1cc(Cl)no1 + chlorine (ClCl) ⇌ OCc1onc(Cl)c1Cl + hydrogen chloride (Cl)	-1.057
OCc1cc(Cl)no1 + nitric acid (O[N+](=O)[O-]) ⇌ O=[N+]([O-])c1c(Cl)noc1CO + water (O)	-1.004
OCc1cc(Cl)no1 + methane (C) ⇌ methanol (CO) + Cc1cc(Cl)no1	0.079
OCc1cc(Cl)no1 + chlorine (ClCl) ⇌ OC(Cl)c1cc(Cl)no1 + hydrogen chloride (Cl)	-1.316
OCc1cc(F)on1 + nitric acid (O[N+](=O)[O-]) ⇌ O=[N+]([O-])c1c(CO)noc1F + water (O)	-0.981
OCc1cc(F)on1 + methane (C) ⇌ methanol (CO) + Cc1cc(F)on1	0.136
OCc1cc(F)on1 + chlorine (ClCl) ⇌ OCc1noc(F)c1Cl + hydrogen chloride (Cl)	-0.968
OCc1cc(F)on1 ⇌ O=Cc1cc(F)on1 + hydrogen ([H][H])	0.793
OCc1cc(S)no1 + chlorine (ClCl) ⇌ OC(Cl)c1cc(S)no1 + hydrogen chloride (Cl)	-1.334
OCc1cc(S)no1 ⇌ O=Cc1cc(S)no1 + hydrogen ([H][H])	0.779
OCc1cc(S)no1 + chlorine (ClCl) ⇌ OCc1onc(S)c1Cl + hydrogen chloride (Cl)	-1.095
OCc1cc(S)no1 + nitric acid (O[N+](=O)[O-]) ⇌ O=[N+]([O-])c1c(S)noc1CO + water (O)	-1.163